Bonds broken and formed (calculated, isolated molecules, 298.15 K, bond dissociation enthalpies in kJ/mol, machine-learned potential, ±2 kJ/mol):

CC(=O)COCC(C)=O + [H][H] -> CC(=O)COCC=O + C; broken C-C in CC(=O)COCC(C)=O 354.2, H-H in [H][H] 435.4; formed C-H in CC(=O)COCC=O 371.1, C-H in C 438.0; ΔH 789.6 - 809.1 = -19.5 kJ/mol

CC(=O)COCC(N)=O + [H][H] -> NC(=O)COCC=O + C; broken C-C in CC(=O)COCC(N)=O 357.0, H-H in [H][H] 435.4; formed C-H in NC(=O)COCC=O 373.2, C-H in C 438.0; ΔH 792.4 - 811.2 = -18.8 kJ/mol

CC(=O)COCCO + Cl -> CCl + O=CCOCCO; broken C-C in CC(=O)COCCO 354.6, Cl-H in Cl 431.1; formed C-Cl in CCl 349.7, C-H in O=CCOCCO 371.1; ΔH 785.7 - 720.8 = 64.9 kJ/mol